Calculated positions (Å), relaxed molecules. Atoms in the order of the SMILES, hydrogens last

atom x y z
C1 2.187 -1.188 -1.764
N2 0.887 -1.732 -2.122
C3 0.894 -2.215 -3.493
C4 -0.204 -0.816 -1.882
O5 -0.170 0.365 -2.677
C6 -0.313 -0.512 -0.413
C7 -0.685 0.673 0.078
C8 -0.828 1.016 1.499
C9 -0.317 0.217 2.530
C10 -0.488 0.582 3.856
C11 -1.169 1.753 4.184
C12 -1.673 2.557 3.171
C13 -1.500 2.192 1.841
H14 2.498 -0.359 -2.416
H15 2.175 -0.835 -0.734
H16 2.935 -1.973 -1.847
H17 -0.081 -2.637 -3.733
H18 1.117 -1.424 -4.217
H19 1.642 -2.999 -3.591
H20 -1.110 -1.328 -2.212
H21 0.489 0.954 -2.298
H22 -0.106 -1.351 0.239
H23 -0.938 1.463 -0.621
H24 0.228 -0.685 2.292
H25 -0.084 -0.043 4.639
H26 -1.298 2.035 5.219
H27 -2.199 3.470 3.414
H28 -1.893 2.822 1.054

Bonds of each atom but hydrogen, with their lengths:
C1: N2 1.454, H14 1.100, H15 1.089, H16 1.087
N2: C1 1.454, C3 1.454, C4 1.445
C3: N2 1.454, H17 1.089, H18 1.095, H19 1.088
C4: N2 1.445, O5 1.424, C6 1.504, H20 1.092
O5: C4 1.424, H21 0.962
C6: C4 1.504, C7 1.336, H22 1.083
C7: C6 1.336, C8 1.469, H23 1.085
C8: C7 1.469, C9 1.401, C13 1.397
C9: C8 1.401, C10 1.386, H24 1.080
C10: C9 1.386, C11 1.394, H25 1.080
C11: C10 1.394, C12 1.388, H26 1.080
C12: C11 1.388, C13 1.390, H27 1.081
C13: C8 1.397, C12 1.390, H28 1.082

Double bond: C6=C7
Aromatic bonds: C8:C9, C8:C13, C9:C10, C10:C11, C11:C12, C12:C13

SMILES: CN(C)[C@H](O)/C=C/c1ccccc1

---

atom x y z
C1 0.796 -2.516 1.987
C2 0.930 -2.081 0.736
N3 0.137 -1.069 0.189
C4 0.252 -0.715 -1.116
O5 1.011 -1.212 -1.917
N6 -0.616 0.321 -1.530
S7 -1.320 1.495 -0.620
C8 0.013 2.518 -0.090
O9 -2.136 2.235 -1.519
O10 -1.865 0.870 0.543
H11 0.050 -2.112 2.658
H12 1.439 -3.298 2.353
H13 1.662 -2.474 0.048
H14 -0.622 -0.676 0.726
H15 -0.509 0.555 -2.505
H16 -0.420 3.289 0.541
H17 0.714 1.911 0.477
H18 0.486 2.958 -0.963

Bonds of each atom but hydrogen, with their lengths:
C1: C2 1.331, H11 1.082, H12 1.077
C2: C1 1.331, N3 1.397, H13 1.079
N3: C2 1.397, C4 1.357, H14 1.009
C4: N3 1.357, O5 1.210, N6 1.414
O5: C4 1.210
N6: C4 1.414, S7 1.644, H15 1.008
S7: N6 1.644, C8 1.762, O9 1.422, O10 1.428
C8: S7 1.762, H16 1.086, H17 1.087, H18 1.086
O9: S7 1.422
O10: S7 1.428

Double bonds: C1=C2, C4=O5, S7=O9, S7=O10

SMILES: C=CNC(=O)NS(C)(=O)=O